## Calculated electron affinities of radicals (gas phase, 298.15 K, ±2 kJ/mol)

radical: anion; electron affinity (kJ/mol)
[CH2]C(=O)c1cc(Cl)nc(Cl)n1: [CH2-]C(=O)c1cc(Cl)nc(Cl)n1; 265
[CH2]C(=O)c1cc(N(C)C)nc(CN)n1: [CH2-]C(=O)c1cc(N(C)C)nc(CN)n1; 219
CC(=O)c1cc(N(C)C)nc(C[NH])n1: CC(=O)c1cc(N(C)C)nc(C[NH-])n1; 110
[CH2]C(=O)c1cc(N)nc(-c2ccccc2)n1: [CH2-]C(=O)c1cc(N)nc(-c2ccccc2)n1; 220
CC(=O)c1cc([NH])nc(-c2ccccc2)n1: CC(=O)c1cc([NH-])nc(-c2ccccc2)n1; 297
[CH2]C(=O)c1cc(O)nc(Cl)n1: [CH2-]C(=O)c1cc(O)nc(Cl)n1; 244
CC(=O)c1cc([O])nc(Cl)n1: CC(=O)c1cc([O-])nc(Cl)n1; 398